Computed forces (±0.2 kcal/mol/Å), one bond to hydrogen stretched or pressed. Atoms in the order of the SMILES, hydrogens last

molecule	bond	relaxed length (Å)	length (Å)	force on H, away from its neighbour (kcal/mol/Å)	energy above the relaxed shape (kcal/mol)
OC[C@@H]1C=CCC[C@@H]1c1ccco1	C2–H16	1.095	1.204	-57.8	3.5
C=C[C@@H](C)S/C=C/C=O	C1–H10	1.079	1.187	-64.5	3.8
CC(=O)C[C@@H](NCC#N)C(=O)O	C7–H20	1.095	1.204	-57.3	3.5
N#C[C@@](O)(CC(N)=O)C(N)=O	O4–H12	0.976	0.859	185.1	9.3
CC(=O)C/C=C/C=C/C=C\F	C1–H13	1.091	1.309	-90.6	12.1
O=C(COC(F)(F)F)Cc1ccco1	C12–H20	1.075	0.945	159.6	9.1